# Reaction thermochemistry (computed, isolated molecules, 298.15 K, ±2 kJ/mol)

reaction: type; ΔH (kJ/mol); ΔG (kJ/mol)
c1[nH]nc2c1CC2 + ClCl (chlorine) ⇌ Clc1[nH]nc2c1CC2 + Cl (hydrogen chloride): chlorination of the aromatic ring; -111.3; -109.9
c1[nH]nc2c1CC2 + ClCl (chlorine) ⇌ ClC1Cc2c[nH]nc21 + Cl (hydrogen chloride): chlorination of a saturated carbon; -120.5; -118.8
OCSSCC1CO1 + O (water) ⇌ OCSSCC(O)CO: opening of the epoxide with water; -89.8; -44.1
OCSSCC1CO1 ⇌ O=CSSCC1CO1 + [H][H] (hydrogen): loss of hydrogen from the alcohol; 66.2; 27.3
CC#CCC(=O)C=O + [H][H] (hydrogen) ⇌ CC#CCC(O)C=O: hydrogenation of the C=O bond; -91.7; -53.1
CC#CCC(=O)C=O + ClCl (chlorine) ⇌ O=CC(=O)CC#CCCl + Cl (hydrogen chloride): chlorination of a saturated carbon; -99.5; -95.8
CO[SiH2]OCF + ClCl (chlorine) ⇌ CO[SiH2]OC(F)Cl + Cl (hydrogen chloride): chlorination of a saturated carbon; -132.6; -127.6
CO[SiH2]OCF + ClCl (chlorine) ⇌ FCO[SiH2]OCCl + Cl (hydrogen chloride): chlorination of a saturated carbon; -129.8; -124.4
COCCSC(C)=O + C (methane) ⇌ CCOC + CSC(C)=O: exchange of groups with methane; 12.2; 1.8
COCCSC(C)=O + ClCl (chlorine) ⇌ COC(Cl)CSC(C)=O + Cl (hydrogen chloride): chlorination of a saturated carbon; -143.5; -140.6
CP(C)CO + ClCl (chlorine) ⇌ CP(C)C(O)Cl + Cl (hydrogen chloride): chlorination of a saturated carbon; -140.0; -137.1
CP(C)CO + ClCl (chlorine) ⇌ CP(CO)CCl + Cl (hydrogen chloride): chlorination of a saturated carbon; -114.9; -111.3
CSC(O)C(=O)OCO + OO (hydrogen peroxide) ⇌ CS(=O)C(O)C(=O)OCO + O (water): oxidation of the sulfur atom with hydrogen peroxide; -210.6; -202.2
CSC(O)C(=O)OCO ⇌ CSC(=O)C(=O)OCO + [H][H] (hydrogen): loss of hydrogen from the alcohol; 57.7; 21.5
N#Cc1nc(CO)co1 + C (methane) ⇌ CO (methanol) + Cc1coc(C#N)n1: exchange of groups with methane; 14.6; 6.8
N#Cc1nc(CO)co1 + C (methane) ⇌ C#N (hydrogen cyanide) + Cc1nc(CO)co1: exchange of groups with methane; -10.2; -13.1
OOC[SiH3] + ClCl (chlorine) ⇌ OOC([SiH3])Cl + Cl (hydrogen chloride): chlorination of a saturated carbon; -135.7; -131.4
OOC[SiH3] + [H][H] (hydrogen) ⇌ OC[SiH3] + O (water): reduction of the hydroperoxide with hydrogen; -310.5; -317.8
C=CNC(C)=O + C=CC=C (1,3-butadiene) ⇌ CC(=O)NC1CC=CCC1: Diels-Alder reaction with 1,3-butadiene; -158.2; -97.0
C=CNC(C)=O + O (water) ⇌ CC(=O)NCCO: addition of water to the C=C bond; -30.2; 17.8
CC(N)(C#N)C1CO1 + ClCl (chlorine) ⇌ CC(N)(C#N)C1OC1Cl + Cl (hydrogen chloride): chlorination of a saturated carbon; -124.2; -122.7
CC(N)(C#N)C1CO1 + C (methane) ⇌ C#N (hydrogen cyanide) + CC(C)(N)C1CO1: exchange of groups with methane; 26.4; 26.0